# Acidities (computed, isolated molecules, 298.15 K, ±0.02 eV)

## NCCNC(=O)c1cccc(F)c1

| ion formed | atom | deprotonation enthalpy (eV) |
| --- | --- | --- |
| NCC[N-]C(=O)c1cccc(F)c1 | N | 15.049 |

## NCCNC(=O)c1cccc(N)c1

| ion formed | atom | deprotonation enthalpy (eV) |
| --- | --- | --- |
| NCC[N-]C(=O)c1cccc(N)c1 | N | 15.255 |
| [NH-]c1cccc(C(=O)NCCN)c1 | N | 15.642 |